Distorted molecules, calculated positions (Å) and forces (eV/Å, ±0.009). Atoms in the order of the SMILES, hydrogens last

C=C/C=C(\CC)C(=O)C#CC:

Energy above the relaxed shape: 6.791 eV

| atom | x (Å) | y (Å) | z (Å) | Fx (eV/Å) | Fy (eV/Å) | Fz (eV/Å) |
| --- | --- | --- | --- | --- | --- | --- |
| C1 | -1.152 | 2.966 | -0.928 | 2.584 | -7.941 | -2.276 |
| C2 | -1.118 | 2.013 | 0.129 | 1.846 | 1.273 | -6.128 |
| C3 | -0.451 | 0.671 | -0.262 | -2.629 | 2.195 | 4.983 |
| C4 | -0.292 | -0.230 | 0.809 | -0.387 | 6.904 | -2.077 |
| C5 | -0.522 | 0.043 | 2.193 | -7.822 | -1.297 | 0.511 |
| C6 | 0.509 | 0.396 | 3.014 | 6.824 | 5.972 | -1.073 |
| C7 | 0.385 | -1.291 | 0.473 | -0.191 | -12.093 | 1.274 |
| O8 | 0.345 | -2.395 | 1.343 | 1.327 | 4.421 | -3.102 |
| C9 | 0.390 | -1.714 | -0.901 | 3.595 | -0.128 | -4.883 |
| C10 | 0.829 | -1.831 | -2.109 | -3.024 | -0.132 | 5.446 |
| C11 | 0.953 | -2.359 | -3.428 | 3.102 | -2.751 | -1.759 |
| H12 | -0.821 | 2.627 | -2.162 | -0.863 | 0.652 | 3.959 |
| H13 | -1.534 | 3.860 | -0.997 | -1.937 | 4.784 | 0.630 |
| H14 | -1.330 | 2.479 | 1.050 | -0.203 | -0.608 | 1.350 |
| H15 | -0.302 | 0.390 | -1.277 | 0.197 | 0.222 | -0.475 |
| H16 | -1.403 | 0.786 | 2.305 | 1.291 | -1.174 | -0.233 |
| H17 | -0.951 | -0.947 | 2.582 | 0.336 | 1.135 | -0.365 |
| H18 | 0.516 | 0.656 | 3.987 | -1.532 | 0.124 | 3.441 |
| H19 | 1.040 | 1.580 | 2.671 | -1.609 | -2.795 | 0.356 |
| H20 | 1.419 | -0.099 | 2.902 | 1.262 | -1.635 | -0.422 |
| H21 | 2.220 | -2.764 | -3.418 | -3.694 | 1.039 | -0.498 |
| H22 | 0.871 | -1.571 | -4.192 | 0.093 | -0.479 | 0.187 |
| H23 | 0.298 | -3.316 | -3.751 | 1.432 | 2.311 | 1.154 |

Bond to hydrogen, length, relaxed length, force on H away from its neighbour:
C1–H12 1.322 1.083 -4.079
C1–H13 0.975 1.079 5.103
C2–H14 1.054 1.083 0.952
C3–H15 1.064 1.085 0.422
C5–H16 1.158 1.090 -1.758
C5–H17 1.147 1.090 -1.229
C6–H18 1.007 1.089 3.346
C6–H19 1.342 1.090 -3.193
C6–H20 1.042 1.089 1.924
C11–H21 1.330 1.088 -3.839
C11–H22 1.101 1.087 -0.480
C11–H23 1.204 1.088 -2.926

ClC[SiH2]c1ccco1:

Energy above the relaxed shape: 0.529 eV

| atom | x (Å) | y (Å) | z (Å) | Fx (eV/Å) | Fy (eV/Å) | Fz (eV/Å) |
| --- | --- | --- | --- | --- | --- | --- |
| Cl1 | 1.835 | -0.555 | -3.655 | -0.101 | -0.011 | 0.063 |
| C2 | 0.659 | -0.702 | -2.310 | -3.100 | 1.060 | -1.375 |
| Si3 | 1.221 | 0.395 | -0.895 | -0.149 | 0.076 | -0.055 |
| C4 | 0.031 | 0.244 | 0.515 | 0.020 | -0.006 | -0.002 |
| C5 | -0.792 | 1.139 | 1.134 | 0.003 | -0.007 | -0.001 |
| C6 | -1.491 | 0.431 | 2.159 | -0.018 | 0.004 | 0.016 |
| C7 | -1.047 | -0.848 | 2.092 | 0.005 | 0.004 | 0.002 |
| O8 | -0.127 | -0.990 | 1.108 | -0.003 | 0.010 | -0.006 |
| H9 | -0.509 | -0.352 | -2.773 | 3.505 | -1.102 | 1.478 |
| H10 | 0.621 | -1.750 | -2.023 | -0.179 | 0.006 | -0.103 |
| H11 | 2.575 | -0.023 | -0.496 | 0.001 | -0.021 | -0.014 |
| H12 | 1.211 | 1.804 | -1.322 | 0.009 | -0.007 | 0.009 |
| H13 | -0.883 | 2.182 | 0.885 | 0.000 | -0.002 | -0.001 |
| H14 | -2.220 | 0.818 | 2.849 | 0.012 | -0.004 | -0.012 |
| H15 | -1.277 | -1.735 | 2.652 | -0.002 | -0.003 | 0.001 |

Bond to hydrogen, length, relaxed length, force on H away from its neighbour:
C2–H9 1.304 1.087 -3.959
C2–H10 1.087 1.087 -0.027
Si3–H11 1.472 1.472 0.003
Si3–H12 1.472 1.472 -0.009
C5–H13 1.076 1.076 -0.002
C6–H14 1.076 1.076 -0.017
C7–H15 1.074 1.074 0.003

NCO/C=C\CF:

Energy above the relaxed shape: 0.273 eV

| atom | x (Å) | y (Å) | z (Å) | Fx (eV/Å) | Fy (eV/Å) | Fz (eV/Å) |
| --- | --- | --- | --- | --- | --- | --- |
| N1 | 1.649 | -1.767 | -0.590 | 1.048 | -1.732 | 4.715 |
| C2 | 0.284 | -1.776 | -0.852 | -0.974 | 0.294 | -1.122 |
| O3 | -0.520 | -0.773 | -0.211 | 0.075 | 0.005 | 0.136 |
| C4 | -0.307 | 0.481 | -0.683 | 0.006 | 0.004 | 0.004 |
| C5 | -0.545 | 1.577 | 0.038 | -0.005 | 0.008 | 0.015 |
| C6 | -1.002 | 1.549 | 1.452 | 0.006 | -0.010 | -0.007 |
| F7 | -0.118 | 2.283 | 2.245 | -0.001 | 0.000 | 0.001 |
| H8 | 2.129 | -0.929 | -0.772 | 0.330 | 1.277 | -0.682 |
| H9 | 1.780 | -1.891 | 0.506 | -0.178 | 0.153 | -2.973 |
| H10 | -0.173 | -2.715 | -0.557 | 0.125 | 0.007 | 0.051 |
| H11 | 0.199 | -1.650 | -1.932 | -0.425 | -0.004 | -0.123 |
| H12 | 0.033 | 0.542 | -1.712 | 0.001 | -0.008 | -0.009 |
| H13 | -0.409 | 2.538 | -0.435 | -0.003 | -0.002 | -0.006 |
| H14 | -1.031 | 0.532 | 1.834 | -0.004 | 0.006 | -0.001 |
| H15 | -1.982 | 2.011 | 1.569 | 0.000 | 0.003 | 0.003 |

Bond to hydrogen, length, relaxed length, force on H away from its neighbour:
N1–H8 0.983 1.010 1.376
N1–H9 1.111 1.009 -2.972
C2–H10 1.085 1.085 -0.045
C2–H11 1.091 1.091 0.154
C4–H12 1.085 1.085 0.008
C5–H13 1.080 1.080 0.000
C6–H14 1.087 1.087 -0.006
C6–H15 1.090 1.090 0.002

N#CCOC(=O)/C=C\CO:

Energy above the relaxed shape: 1.125 eV

| atom | x (Å) | y (Å) | z (Å) | Fx (eV/Å) | Fy (eV/Å) | Fz (eV/Å) |
| --- | --- | --- | --- | --- | --- | --- |
| N1 | 0.913 | -2.707 | 2.684 | -0.959 | -1.642 | 0.677 |
| C2 | 1.362 | -1.708 | 2.371 | 1.710 | 1.756 | -0.773 |
| C3 | 2.060 | -0.522 | 1.833 | -6.393 | 2.679 | 1.461 |
| O4 | 1.747 | -0.344 | 0.487 | 1.498 | -0.740 | -1.391 |
| C5 | 0.517 | 0.037 | 0.092 | 0.527 | 0.662 | 2.440 |
| O6 | -0.305 | 0.331 | 0.952 | -0.033 | -0.384 | -1.136 |
| C7 | 0.470 | 0.149 | -1.334 | -4.428 | 1.033 | -3.159 |
| C8 | -0.816 | 0.385 | -1.967 | 5.486 | -1.854 | -0.094 |
| C9 | -2.109 | 0.391 | -1.325 | -0.578 | 0.529 | 0.845 |
| O10 | -2.173 | 1.611 | -0.628 | -0.556 | 0.512 | 1.294 |
| H11 | 3.034 | -0.446 | 1.998 | 4.247 | -0.561 | 0.215 |
| H12 | 1.646 | 0.432 | 2.402 | 0.481 | -1.923 | -0.816 |
| H13 | 1.324 | 0.126 | -2.027 | -0.248 | -0.095 | 1.030 |
| H14 | -0.732 | 0.431 | -3.061 | -0.237 | 0.197 | 0.461 |
| H15 | -2.271 | -0.490 | -0.709 | 0.086 | -0.008 | 0.294 |
| H16 | -2.904 | 0.436 | -2.030 | -0.526 | -0.108 | -0.711 |
| H17 | -1.757 | 1.477 | 0.245 | -0.076 | -0.052 | -0.635 |

Bond to hydrogen, length, relaxed length, force on H away from its neighbour:
C3–H11 0.991 1.086 4.168
C3–H12 1.185 1.087 -2.107
C7–H13 1.100 1.079 -0.839
C8–H14 1.098 1.084 -0.469
C9–H15 1.087 1.093 0.160
C9–H16 1.064 1.086 0.860
O10–H17 0.976 0.964 -0.593

COc1ccc(CCCCl)cc1:

Energy above the relaxed shape: 0.247 eV

| atom | x (Å) | y (Å) | z (Å) | Fx (eV/Å) | Fy (eV/Å) | Fz (eV/Å) |
| --- | --- | --- | --- | --- | --- | --- |
| C1 | 0.345 | -1.807 | -3.793 | 0.033 | -0.033 | -0.031 |
| O2 | 0.821 | -0.579 | -3.283 | 0.007 | 0.033 | -0.009 |
| C3 | 0.721 | -0.391 | -1.939 | 0.002 | -0.025 | 0.014 |
| C4 | 1.212 | 0.824 | -1.458 | -0.033 | -0.029 | 0.010 |
| C5 | 1.158 | 1.104 | -0.105 | -0.003 | 0.069 | 0.275 |
| C6 | 0.617 | 0.191 | 0.807 | -0.184 | -0.574 | 0.747 |
| C7 | 0.509 | 0.457 | 2.316 | 1.109 | 5.018 | -3.078 |
| C8 | -0.623 | 1.502 | 2.573 | 0.133 | -0.785 | 0.326 |
| C9 | -1.985 | 0.992 | 2.156 | -0.039 | 0.066 | 0.035 |
| Cl10 | -2.442 | -0.485 | 3.065 | 0.000 | 0.010 | -0.007 |
| C11 | 0.132 | -1.012 | 0.310 | 0.044 | 0.035 | -0.171 |
| C12 | 0.180 | -1.315 | -1.053 | -0.017 | -0.003 | -0.005 |
| H13 | 0.504 | -1.768 | -4.866 | -0.001 | -0.001 | 0.027 |
| H14 | 0.899 | -2.649 | -3.373 | -0.015 | 0.010 | -0.007 |
| H15 | -0.719 | -1.936 | -3.588 | -0.024 | -0.001 | 0.006 |
| H16 | 1.637 | 1.526 | -2.161 | -0.002 | 0.003 | 0.012 |
| H17 | 1.550 | 2.048 | 0.255 | 0.013 | 0.012 | -0.001 |
| H18 | 1.455 | 0.983 | 2.606 | -0.620 | -0.677 | 0.076 |
| H19 | 0.378 | -0.382 | 2.849 | -0.486 | -2.970 | 1.863 |
| H20 | -0.635 | 1.738 | 3.638 | -0.080 | 0.063 | 0.006 |
| H21 | -0.455 | 2.438 | 2.032 | 0.220 | -0.174 | -0.054 |
| H22 | -2.005 | 0.720 | 1.104 | -0.002 | -0.010 | -0.011 |
| H23 | -2.762 | 1.722 | 2.357 | -0.041 | 0.004 | -0.007 |
| H24 | -0.297 | -1.733 | 0.993 | -0.005 | -0.022 | 0.002 |
| H25 | -0.204 | -2.262 | -1.397 | -0.011 | -0.019 | -0.018 |

Bond to hydrogen, length, relaxed length, force on H away from its neighbour:
C1–H13 1.085 1.085 -0.027
C1–H14 1.092 1.092 -0.018
C1–H15 1.091 1.091 0.025
C4–H16 1.081 1.081 -0.007
C5–H17 1.084 1.084 0.015
C7–H18 1.121 1.092 -0.822
C7–H19 1.003 1.090 3.539
C8–H20 1.091 1.091 0.020
C8–H21 1.094 1.094 -0.088
C9–H22 1.087 1.087 0.013
C9–H23 1.085 1.085 0.031
C11–H24 1.082 1.082 0.018
C12–H25 1.078 1.078 0.026

CC#CCC(=O)SCNC(C)=O:

Energy above the relaxed shape: 0.883 eV

| atom | x (Å) | y (Å) | z (Å) | Fx (eV/Å) | Fy (eV/Å) | Fz (eV/Å) |
| --- | --- | --- | --- | --- | --- | --- |
| C1 | -0.185 | -4.118 | -0.076 | -0.016 | 0.007 | 0.012 |
| C2 | -0.744 | -2.959 | -0.764 | -3.287 | 6.742 | -4.025 |
| C3 | -1.260 | -1.912 | -1.394 | 5.378 | -11.238 | 6.582 |
| C4 | -1.761 | -0.834 | -2.010 | -1.821 | 3.783 | -2.269 |
| C5 | -1.412 | 0.426 | -1.229 | -0.058 | 0.408 | 0.050 |
| O6 | -2.042 | 0.791 | -0.263 | 0.038 | -0.056 | -0.052 |
| S7 | 0.011 | 1.270 | -1.837 | -0.008 | -0.021 | 0.003 |
| C8 | 0.033 | 2.605 | -0.593 | 0.028 | -0.019 | 0.008 |
| N9 | 0.340 | 2.156 | 0.726 | -0.054 | -0.024 | 0.018 |
| C10 | 1.640 | 2.033 | 1.127 | 0.064 | 0.017 | -0.011 |
| C11 | 1.848 | 1.394 | 2.476 | -0.043 | -0.014 | 0.002 |
| O12 | 2.566 | 2.431 | 0.444 | -0.036 | -0.012 | 0.020 |
| H13 | 0.479 | -3.803 | 0.727 | 0.006 | 0.017 | 0.000 |
| H14 | -0.977 | -4.727 | 0.358 | -0.017 | -0.008 | 0.003 |
| H15 | 0.385 | -4.738 | -0.765 | 0.014 | -0.010 | -0.027 |
| H16 | -2.848 | -0.891 | -2.056 | -0.153 | 0.190 | -0.118 |
| H17 | -1.369 | -0.763 | -3.025 | -0.078 | 0.197 | -0.160 |
| H18 | 0.804 | 3.295 | -0.922 | 0.001 | 0.003 | -0.010 |
| H19 | -0.944 | 3.074 | -0.609 | -0.020 | 0.008 | -0.001 |
| H20 | -0.385 | 1.659 | 1.215 | 0.030 | 0.021 | -0.019 |
| H21 | 0.915 | 1.173 | 2.990 | 0.018 | 0.003 | -0.013 |
| H22 | 2.409 | 0.473 | 2.335 | 0.002 | -0.006 | 0.000 |
| H23 | 2.450 | 2.061 | 3.086 | 0.012 | 0.011 | 0.006 |

Bond to hydrogen, length, relaxed length, force on H away from its neighbour:
C1–H13 1.089 1.089 0.009
C1–H14 1.089 1.089 0.018
C1–H15 1.088 1.088 0.030
C4–H16 1.089 1.089 0.148
C4–H17 1.090 1.090 0.134
C8–H18 1.086 1.086 0.006
C8–H19 1.084 1.084 0.022
N9–H20 1.006 1.006 -0.041
C11–H21 1.088 1.088 -0.022
C11–H22 1.088 1.088 0.006
C11–H23 1.086 1.086 0.017